Computed reaction enthalpies from bond strengths (gas phase, 298.15 K, bond dissociation enthalpies in kJ/mol, from a machine-learned potential, ±2 kJ/mol)

NCc1ncc(O)cn1 + O (water) → OO (hydrogen peroxide) + NCc1ncccn1; broken O-C in NCc1ncc(O)cn1 465.0, O-H in O (water) 496.4; formed O-O in OO (hydrogen peroxide) 209.5, C-H in NCc1ncccn1 479.6; ΔH 961.4 - 689.1 = 272.3 kJ/mol

Nc1cnc(N)nc1 + OO (hydrogen peroxide) → NO (hydroxylamine) + Nc1ncc(O)cn1; broken N-C in Nc1cnc(N)nc1 433.4, O-O in OO (hydrogen peroxide) 209.5; formed N-O in NO (hydroxylamine) 265.9, C-O in Nc1ncc(O)cn1 461.2; ΔH 642.9 - 727.1 = -84.2 kJ/mol